# Computed tautomers (isolated molecules, 298.15 K, machine-learned potential, ±0.5 kcal/mol)

| tautomer A | tautomer B | ΔH (A to B) (kcal/mol) | ΔG (A to B) (kcal/mol) |
| --- | --- | --- | --- |
| CCCNc1cccc(S)c1 | CCCN=C1C=CC=C(S)C1 | 22.5 | 22.8 |
| CCCNc1cccc(S)c1 | CCCN=C1C=CCC(=S)C1 | 26.4 | 27.0 |
| CCCNc1cccc(S)c1 | CCCN=C1CC=CC(=S)C1 | 25.2 | 26.0 |
| CCCNc1cccc(S)c1 | CCCN=C1C=C(S)C=CC1 | 22.8 | 23.3 |
| CC(=O)c1nc2ccc(O)cc2[nH]1 | C=C(O)c1nc2cc(O)ccc2[nH]1 | 11.3 | 12.1 |
| CC(=O)c1nc2ccc(O)cc2[nH]1 | CC(=O)C1N=c2ccc(O)cc2=N1 | 33.9 | 33.7 |
| CC(=O)c1nc2ccc(O)cc2[nH]1 | CC(=O)C1=NC2=CC=C(O)CC2=N1 | 34.6 | 34.3 |
| CC(=O)c1nc2ccc(O)cc2[nH]1 | CC(=O)c1nc2c([nH]1)=CCC(=O)C=2 | 24.5 | 23.7 |
| O=CCNC(=O)c1ccccc1 | O=C(NC=CO)c1ccccc1 | 4.2 | 5.2 |
| O=CCNC(=O)c1ccccc1 | O=CCN=C(O)c1ccccc1 | 14.4 | 15.1 |
| O=CCNC(=O)c1ccccc1 | OC=CN=C(O)c1ccccc1 | 15.6 | 16.0 |
| C=CCC(=O)C=CC(O)C(=C)C | C=CC=C(O)C=CC(O)C(=C)C | 5.2 | 6.0 |
| C=CCC(=O)C=CC(O)C(=C)C | C=C(C)C(O)C=CC(=O)C=CC | -4.1 | -4.1 |
| CSc1ncc(O)cn1 | CSC1=NCC(=O)C=N1 | 18.0 | 17.6 |
| CN(C)C=CCC(N)=O | CN(C)C=CC=C(N)O | 15.0 | 16.6 |
| CN(C)C=CCC(N)=O | CN(C)C=CCC(=N)O | 11.1 | 11.6 |
| CCc1cccnc1OC(C)=O | C=C(O)Oc1ncccc1CC | 21.3 | 22.4 |
| OCCc1cc2cccnc2cn1 | OCC=C1C=c2cccnc2=CN1 | 28.2 | 27.8 |